Computed conformers (gas phase, atoms numbered as in the SMILES, hydrogens last, machine-learned potential, ±0.004 eV):

CS[C@H](O)/C=C\C(=O)[S@@](C)=O

| conformer | shape | relative energy (eV) |
| --- | --- | --- |
| 1 | C1-S2-C3-O4 66°; S2-C3-O4-H16 -80°; S2-C3-C5-C6 100°; C5-C6-C7-O8 -6°; C6-C7-S9-C10 -113°; hydrogen bond O4-H···O8 1.76 Å | 0.000 |
| 2 | C1-S2-C3-O4 63°; S2-C3-O4-H16 54°; S2-C3-C5-C6 -81°; C5-C6-C7-O8 -3°; C6-C7-S9-C10 -119° | 0.039 |
| 3 | C1-S2-C3-O4 62°; S2-C3-O4-H16 53°; S2-C3-C5-C6 -84°; C5-C6-C7-O8 1°; C6-C7-S9-C10 -119° | 0.039 |
| 4 | C1-S2-C3-O4 -69°; S2-C3-O4-H16 -44°; S2-C3-C5-C6 -88°; C5-C6-C7-O8 2°; C6-C7-S9-C10 -118° | 0.060 |

CN(C)CC(=O)C(=O)CC(F)(F)F

| conformer | shape | relative energy (eV) |
| --- | --- | --- |
| 1 | C1-N2-C4-C5 -82°; N2-C4-C5-O6 112°; C4-C5-C7-O8 -36°; C5-C7-C9-C10 -83°; C7-C9-C10-F11 60° | 0.000 |
| 2 | C1-N2-C4-C5 -165°; N2-C4-C5-O6 -4°; C4-C5-C7-O8 -1°; C5-C7-C9-C10 -179°; C7-C9-C10-F11 60° | 0.041 |
| 3 | C1-N2-C4-C5 167°; N2-C4-C5-O6 1°; C4-C5-C7-O8 19°; C5-C7-C9-C10 88°; C7-C9-C10-F11 63° | 0.044 |
| 4 | C1-N2-C4-C5 -166°; N2-C4-C5-O6 -3°; C4-C5-C7-O8 -16°; C5-C7-C9-C10 -91°; C7-C9-C10-F11 176° | 0.044 |
| 5 | C1-N2-C4-C5 -65°; N2-C4-C5-O6 0°; C4-C5-C7-O8 0°; C5-C7-C9-C10 -179°; C7-C9-C10-F11 -61° | 0.057 |

C=C(CO/C=C\C(=O)O)OC

| conformer | shape | relative energy (eV) |
| --- | --- | --- |
| 1 | C1-C2-C3-O4 121°; C2-C3-O4-C5 -72°; C3-O4-C5-C6 143°; C5-C6-C7-O8 177°; C6-C7-O9-H18 1° | 0.000 |
| 2 | C1-C2-C3-O4 0°; C2-C3-O4-C5 -179°; C3-O4-C5-C6 180°; C5-C6-C7-O8 0°; C6-C7-O9-H18 -180° | 0.028 |
| 3 | C1-C2-C3-O4 -119°; C2-C3-O4-C5 -175°; C3-O4-C5-C6 162°; C5-C6-C7-O8 177°; C6-C7-O9-H18 1° | 0.048 |
| 4 | C1-C2-C3-O4 1°; C2-C3-O4-C5 -176°; C3-O4-C5-C6 -178°; C5-C6-C7-O8 180°; C6-C7-O9-H18 180° | 0.049 |
| 5 | C1-C2-C3-O4 7°; C2-C3-O4-C5 -167°; C3-O4-C5-C6 -165°; C5-C6-C7-O8 -177°; C6-C7-O9-H18 0° | 0.061 |